Enthalpies of homolysis of CC(=O)C1CCC(Cl)CC1 (computed, isolated molecules, 298.15 K, ±0.5 kcal/mol)

bond	radicals formed	enthalpy of homolysis (kcal/mol)
C-C	acetyl radical, C[C]=O + ClC1CC[CH]CC1	82.2
C-C	methyl radical, [CH3] + O=[C]C1CCC(Cl)CC1	84.1
C-Cl	CC(=O)C1CC[CH]CC1 + chlorine atom, [Cl]	86.2
C-H	CC(=O)[C]1CCC(Cl)CC1 + hydrogen atom, [H]	89.0
C-H	[CH2]C(=O)C1CCC(Cl)CC1 + hydrogen atom, [H]	96.0
C-H	CC(=O)C1CC[C](Cl)CC1 + hydrogen atom, [H]	96.8
C-H	CC(=O)C1C[CH]C(Cl)CC1 + hydrogen atom, [H]	98.4
C-H	CC(=O)C1[CH]CC(Cl)CC1 + hydrogen atom, [H]	99.2